Deprotonation enthalpies (computed, gas phase, 298.15 K, from a machine-learned potential, ±2 kJ/mol):

C#CCC(=N)CC(=O)OC

ion formed	atom	deprotonation enthalpy (kJ/mol)
C#CCC(=N)[CH-]C(=O)OC	C	1444
[C-]#CCC(=N)CC(=O)OC	C	1549

N=CC=CO

ion formed	atom	deprotonation enthalpy (kJ/mol)
N=CC=C[O-]	O	1443

COCC(O)CNC(C)=O

ion formed	atom	deprotonation enthalpy (kJ/mol)
COCC(O)C[N-]C(C)=O	N	1469
COCC([O-])CNC(C)=O	O	1513
[CH2-]C(=O)NCC(O)COC	C	1540